Deprotonation enthalpy by substituent, calculated (gas phase, 298.15 K, ±0.7 kcal/mol)

substituent: molecule, product, deprotonation enthalpy (kcal/mol)
carboxy: CC(=O)Oc1cccc(S(=O)(=O)NCC(=O)O)c1, CC(=O)Oc1cccc(S(=O)(=O)N[CH-]C(=O)O)c1, 348.7
acetyl: CC(=O)CNS(=O)(=O)c1cccc(OC(C)=O)c1, CC(=O)[CH-]NS(=O)(=O)c1cccc(OC(C)=O)c1, 342.7
nitro: CC(=O)Oc1cccc(S(=O)(=O)NC[N+](=O)[O-])c1, CC(=O)Oc1cccc(S(=O)(=O)N[CH-][N+](=O)[O-])c1, 338.7
carbamoyl: CC(=O)Oc1cccc(S(=O)(=O)NCC(N)=O)c1, CC(=O)Oc1cccc(S(=O)(=O)N[CH-]C(N)=O)c1, 355.6
formyl: CC(=O)Oc1cccc(S(=O)(=O)NCC=O)c1, CC(=O)Oc1cccc(S(=O)(=O)N[CH-]C=O)c1, 339.5
cyano: CC(=O)Oc1cccc(S(=O)(=O)NCC#N)c1, CC(=O)Oc1cccc(S(=O)(=O)N[CH-]C#N)c1, 351.9